## Enthalpies of isomers (computed, gas phase, 298.15 K)

### C8H8O2S (±0.009 eV)

| isomer | enthalpy above the lowest of these (eV) |
| --- | --- |
| O=C(/C=C\S)Cc1ccco1 | 0.000 |
| O=C(/C=C/S)Cc1ccco1 | 0.082 |

### C9H12F2N2O2S (±0.011 eV)

| isomer | enthalpy above the lowest of these (eV) |
| --- | --- |
| C[C@@H](c1ccccn1)[C@H](C(F)F)S(N)(=O)=O | 0.000 |
| C[C@@H](c1ccccn1)[C@@H](C(F)F)S(N)(=O)=O | 0.046 |

### C7H6N2O (±0.02 eV)

| isomer | enthalpy above the lowest of these (eV) |
| --- | --- |
| N#CCc1ccnc(O)c1 | 0.000 |
| N#CCc1cc[nH]c(=O)c1 | 0.033 |
| C#CN1C[C@@H](C#N)CC1=O | 1.999 |
| C#C[C@@H]1CC(=O)N(C#N)C1 | 2.038 |
| CC#C[C@@H]1C(=O)N[C@H]1C#N | 2.332 |

### C20H30ClNOS (±0.015 eV)

| isomer | enthalpy above the lowest of these (eV) |
| --- | --- |
| CO[C@@H]1C[C@H]2CCSC[C@@H]2CC[C@]1(Cc1ccccc1)N(C)CCl | 0.000 |
| CO[C@@H]1C[C@@H]2CCSC[C@H]2CC[C@@]1(Cc1ccccc1)N(C)CCl | 0.069 |
| CO[C@@H]1C[C@@H]2CCSC[C@H]2CC[C@]1(Cc1ccccc1)N(C)CCl | 0.161 |
| CO[C@@H]1C[C@H]2CCSC[C@@H]2CC[C@@]1(Cc1ccccc1)N(C)CCl | 0.180 |

### C10H18ClN3O5S (±0.013 eV)

| isomer | enthalpy above the lowest of these (eV) |
| --- | --- |
| NC[C@@H]1CS[C@@](Cl)(C(=O)NCCO)C[C@](O)([N+](=O)[O-])C1 | 0.000 |
| NC[C@@H]1CS[C@@](Cl)(C(=O)NCCO)C[C@@](O)([N+](=O)[O-])C1 | 0.139 |
| NC[C@@H]1CS[C@](Cl)(C(=O)NCCO)C[C@@](O)([N+](=O)[O-])C1 | 0.143 |
| NC[C@@H]1CS[C@](Cl)(C(=O)NCCO)C[C@](O)([N+](=O)[O-])C1 | 0.206 |

### C13H19N (±0.01 eV)

| isomer | enthalpy above the lowest of these (eV) |
| --- | --- |
| C[C@@H](c1ccccc1)[C@H]1CCCNC1 | 0.000 |
| C[C@@H](c1ccccc1)[C@@H]1CCCNC1 | 0.003 |